## Computed reaction thermochemistry (isolated molecules, 298.15 K, ±1.8 to 5 kJ/mol)

{"reaction": "COC(=O)c1cc(Cl)cc(C=CCCO)c1 + Cl -> COC(=O)c1cccc(C=CCCO)c1 + ClCl", "type": "reverse of the chlorination of the aromatic ring", "heat_of_reaction_kj_per_mol": 115, "delta_g_kj_per_mol": 114}
{"reaction": "COC(=O)c1cccc(CC(Br)CCO)c1 -> COC(=O)c1cccc(C=CCCO)c1 + Br", "type": "reverse of the addition of hydrogen bromide to the C=C bond", "heat_of_reaction_kj_per_mol": 62, "delta_g_kj_per_mol": 14}
{"reaction": "COC(=O)c1cccc(C(Br)C(Br)CCO)c1 -> COC(=O)c1cccc(C=CCCO)c1 + BrBr", "type": "reverse of the addition of bromine to the C=C bond", "heat_of_reaction_kj_per_mol": 106, "delta_g_kj_per_mol": 55}
{"reaction": "COC(=O)c1cccc(CC(Cl)CCO)c1 -> COC(=O)c1cccc(C=CCCO)c1 + Cl", "type": "reverse of the addition of hydrogen chloride to the C=C bond", "heat_of_reaction_kj_per_mol": 52, "delta_g_kj_per_mol": 4}
{"reaction": "COC(=O)c1cccc(C=CCC=O)c1 + [H][H] -> COC(=O)c1cccc(C=CCCO)c1", "type": "reverse of the loss of hydrogen from the alcohol", "heat_of_reaction_kj_per_mol": -77, "delta_g_kj_per_mol": -40}
{"reaction": "COC(=O)c1cccc(C(Cl)CCCO)c1 -> COC(=O)c1cccc(C=CCCO)c1 + Cl", "type": "reverse of the addition of hydrogen chloride to the C=C bond", "heat_of_reaction_kj_per_mol": 46, "delta_g_kj_per_mol": -1}
{"reaction": "COC(=O)c1cccc(C=CCCO)c1Cl + Cl -> COC(=O)c1cccc(C=CCCO)c1 + ClCl", "type": "reverse of the chlorination of the aromatic ring", "heat_of_reaction_kj_per_mol": 95, "delta_g_kj_per_mol": 92}
{"reaction": "COC(=O)c1cccc(CC(O)CCO)c1 -> COC(=O)c1cccc(C=CCCO)c1 + O", "type": "reverse of the addition of water to the C=C bond", "heat_of_reaction_kj_per_mol": 38, "delta_g_kj_per_mol": -13}
{"reaction": "CS(=O)(=O)c1ccc(O)c(Cc2cccc(Cl)c2)c1 + Cl -> CS(=O)(=O)c1ccc(O)c(Cc2ccccc2)c1 + ClCl", "type": "reverse of the chlorination of the aromatic ring", "heat_of_reaction_kj_per_mol": 121, "delta_g_kj_per_mol": 118}
{"reaction": "CS(=O)(=O)c1ccc(O)c(Cc2ccc(Cl)cc2)c1 + Cl -> CS(=O)(=O)c1ccc(O)c(Cc2ccccc2)c1 + ClCl", "type": "reverse of the chlorination of the aromatic ring", "heat_of_reaction_kj_per_mol": 121, "delta_g_kj_per_mol": 118}
{"reaction": "CS(=O)(=O)c1cc(Cc2ccccc2)c(O)cc1[N+](=O)[O-] + O -> CS(=O)(=O)c1ccc(O)c(Cc2ccccc2)c1 + O[N+](=O)[O-]", "type": "reverse of the nitration of the aromatic ring with nitric acid", "heat_of_reaction_kj_per_mol": 96, "delta_g_kj_per_mol": 89}
{"reaction": "CS(=O)(=O)c1ccc(O)c(C(Cl)c2ccccc2)c1 + Cl -> CS(=O)(=O)c1ccc(O)c(Cc2ccccc2)c1 + ClCl", "type": "reverse of the chlorination of a saturated carbon", "heat_of_reaction_kj_per_mol": 114, "delta_g_kj_per_mol": 110}
{"reaction": "O=S(=O)(CCl)c1ccc(O)c(Cc2ccccc2)c1 + Cl -> CS(=O)(=O)c1ccc(O)c(Cc2ccccc2)c1 + ClCl", "type": "reverse of the chlorination of a saturated carbon", "heat_of_reaction_kj_per_mol": 99, "delta_g_kj_per_mol": 95}
{"reaction": "Cc1cc(S(C)(=O)=O)ccc1O + Cc1ccccc1 -> CS(=O)(=O)c1ccc(O)c(Cc2ccccc2)c1 + C", "type": "reverse of the exchange of groups with methane", "heat_of_reaction_kj_per_mol": -16, "delta_g_kj_per_mol": 0}
{"reaction": "CS(=O)(=O)c1cc(Cc2ccccc2)c(O)c([N+](=O)[O-])c1 + O -> CS(=O)(=O)c1ccc(O)c(Cc2ccccc2)c1 + O[N+](=O)[O-]", "type": "reverse of the nitration of the aromatic ring with nitric acid", "heat_of_reaction_kj_per_mol": 127, "delta_g_kj_per_mol": 119}
{"reaction": "COCc1nnoc1OC1SCC(Cl)CC1C(F)(F)F + Cl -> COCc1nnoc1OC1SCCCC1C(F)(F)F + ClCl", "type": "reverse of the chlorination of a saturated carbon", "heat_of_reaction_kj_per_mol": 121, "delta_g_kj_per_mol": 119}
{"reaction": "COC + Cc1nnoc1OC1SCCCC1C(F)(F)F -> COCc1nnoc1OC1SCCCC1C(F)(F)F + C", "type": "reverse of the exchange of groups with methane", "heat_of_reaction_kj_per_mol": -20, "delta_g_kj_per_mol": -9}
{"reaction": "COCc1nnoc1OC1SCCCC1C + FC(F)F -> COCc1nnoc1OC1SCCCC1C(F)(F)F + C", "type": "reverse of the exchange of groups with methane", "heat_of_reaction_kj_per_mol": -26, "delta_g_kj_per_mol": -17}
{"reaction": "COCc1nnoc1OC1C(C(F)(F)F)CCCS1=O + O -> COCc1nnoc1OC1SCCCC1C(F)(F)F + OO", "type": "reverse of the oxidation of the sulfur atom with hydrogen peroxide", "heat_of_reaction_kj_per_mol": 182, "delta_g_kj_per_mol": 179}
{"reaction": "COCc1nnoc1OC1(Cl)SCCCC1C(F)(F)F + Cl -> COCc1nnoc1OC1SCCCC1C(F)(F)F + ClCl", "type": "reverse of the chlorination of a saturated carbon", "heat_of_reaction_kj_per_mol": 92, "delta_g_kj_per_mol": 90}
{"reaction": "O=C1OCC1(Cl)Cl + Cl -> O=C1OCC1Cl + ClCl", "type": "reverse of the chlorination of a saturated carbon", "heat_of_reaction_kj_per_mol": 103, "delta_g_kj_per_mol": 100}
{"reaction": "O=C1OCC1O + Cl -> O=C1OCC1Cl + O", "type": "reverse of the exchange of chlorine for hydroxyl", "heat_of_reaction_kj_per_mol": -13, "delta_g_kj_per_mol": -14}
{"reaction": "O=C1C=CO1 + Cl -> O=C1OCC1Cl", "type": "reverse of the loss of hydrogen chloride", "heat_of_reaction_kj_per_mol": -99, "delta_g_kj_per_mol": -54}
{"reaction": "O=C1OC(Cl)C1Cl + Cl -> O=C1OCC1Cl + ClCl", "type": "reverse of the chlorination of a saturated carbon", "heat_of_reaction_kj_per_mol": 120, "delta_g_kj_per_mol": 119}
{"reaction": "O=[N+]([O-])c1cc(SC2CSC2)c2cnnnc2n1 + O -> c1cc(SC2CSC2)c2cnnnc2n1 + O[N+](=O)[O-]", "type": "reverse of the nitration of the aromatic ring with nitric acid", "heat_of_reaction_kj_per_mol": 104, "delta_g_kj_per_mol": 98}
{"reaction": "O=S1CC(Sc2ccnc3nnncc23)C1 + O -> c1cc(SC2CSC2)c2cnnnc2n1 + OO", "type": "reverse of the oxidation of the sulfur atom with hydrogen peroxide", "heat_of_reaction_kj_per_mol": 220, "delta_g_kj_per_mol": 214}
{"reaction": "ClC1SCC1Sc1ccnc2nnncc12 + Cl -> c1cc(SC2CSC2)c2cnnnc2n1 + ClCl", "type": "reverse of the chlorination of a saturated carbon", "heat_of_reaction_kj_per_mol": 123, "delta_g_kj_per_mol": 120}
{"reaction": "ClC1(Sc2ccnc3nnncc23)CSC1 + Cl -> c1cc(SC2CSC2)c2cnnnc2n1 + ClCl", "type": "reverse of the chlorination of a saturated carbon", "heat_of_reaction_kj_per_mol": 114, "delta_g_kj_per_mol": 110}
{"reaction": "O=[N+]([O-])c1nnnc2nccc(SC3CSC3)c12 + O -> c1cc(SC2CSC2)c2cnnnc2n1 + O[N+](=O)[O-]", "type": "reverse of the nitration of the aromatic ring with nitric acid", "heat_of_reaction_kj_per_mol": 83, "delta_g_kj_per_mol": 77}
{"reaction": "Clc1cnc2nnncc2c1SC1CSC1 + Cl -> c1cc(SC2CSC2)c2cnnnc2n1 + ClCl", "type": "reverse of the chlorination of the aromatic ring", "heat_of_reaction_kj_per_mol": 114, "delta_g_kj_per_mol": 111}
{"reaction": "Clc1cc(SC2CSC2)c2cnnnc2n1 + Cl -> c1cc(SC2CSC2)c2cnnnc2n1 + ClCl", "type": "reverse of the chlorination of the aromatic ring", "heat_of_reaction_kj_per_mol": 126, "delta_g_kj_per_mol": 123}
{"reaction": "O=S(c1ccnc2nnncc12)C1CSC1 + O -> c1cc(SC2CSC2)c2cnnnc2n1 + OO", "type": "reverse of the oxidation of the sulfur atom with hydrogen peroxide", "heat_of_reaction_kj_per_mol": 203, "delta_g_kj_per_mol": 197}
{"reaction": "NC(=O)CCCc1ccccc1 -> NC(=O)CC=Cc1ccccc1 + [H][H]", "type": "reverse of the hydrogenation of the C=C bond", "heat_of_reaction_kj_per_mol": 113, "delta_g_kj_per_mol": 75}
{"reaction": "NC(=O)CC(O)Cc1ccccc1 -> NC(=O)CC=Cc1ccccc1 + O", "type": "reverse of the addition of water to the C=C bond", "heat_of_reaction_kj_per_mol": 49, "delta_g_kj_per_mol": -1}
{"reaction": "NC(=O)C(Cl)C=Cc1ccccc1 + Cl -> NC(=O)CC=Cc1ccccc1 + ClCl", "type": "reverse of the chlorination of a saturated carbon", "heat_of_reaction_kj_per_mol": 115, "delta_g_kj_per_mol": 111}
{"reaction": "NC(=O)CC(Br)C(Br)c1ccccc1 -> NC(=O)CC=Cc1ccccc1 + BrBr", "type": "reverse of the addition of bromine to the C=C bond", "heat_of_reaction_kj_per_mol": 108, "delta_g_kj_per_mol": 57}
{"reaction": "NC(=O)CC=Cc1cccc(Cl)c1 + Cl -> NC(=O)CC=Cc1ccccc1 + ClCl", "type": "reverse of the chlorination of the aromatic ring", "heat_of_reaction_kj_per_mol": 122, "delta_g_kj_per_mol": 120}
{"reaction": "NC(=O)CC(Br)Cc1ccccc1 -> NC(=O)CC=Cc1ccccc1 + Br", "type": "reverse of the addition of hydrogen bromide to the C=C bond", "heat_of_reaction_kj_per_mol": 66, "delta_g_kj_per_mol": 16}
{"reaction": "C=CCC(N)=O + Cc1ccccc1 -> NC(=O)CC=Cc1ccccc1 + C", "type": "reverse of the exchange of groups with methane", "heat_of_reaction_kj_per_mol": -34, "delta_g_kj_per_mol": -22}
{"reaction": "NC(=O)CC=Cc1cccc([N+](=O)[O-])c1 + O -> NC(=O)CC=Cc1ccccc1 + O[N+](=O)[O-]", "type": "reverse of the nitration of the aromatic ring with nitric acid", "heat_of_reaction_kj_per_mol": 125, "delta_g_kj_per_mol": 120}
{"reaction": "CCCC(CN)CC(O)C#N -> CCCC(CN)CC=O + C#N", "type": "reverse of the addition of hydrogen cyanide to the carbonyl group", "heat_of_reaction_kj_per_mol": 70, "delta_g_kj_per_mol": 15}
{"reaction": "CCCC(Cl)(CN)CC=O + Cl -> CCCC(CN)CC=O + ClCl", "type": "reverse of the chlorination of a saturated carbon", "heat_of_reaction_kj_per_mol": 140, "delta_g_kj_per_mol": 134}
{"reaction": "CC + CCC(CN)CC=O -> CCCC(CN)CC=O + C", "type": "reverse of the exchange of groups with methane", "heat_of_reaction_kj_per_mol": -8, "delta_g_kj_per_mol": -8}
{"reaction": "CCCC(CN)CC=NO + O -> CCCC(CN)CC=O + NO", "type": "reverse of the oxime formation", "heat_of_reaction_kj_per_mol": 56, "delta_g_kj_per_mol": 45}
{"reaction": "CCCC(C)CC=O + CN -> CCCC(CN)CC=O + C", "type": "reverse of the exchange of groups with methane", "heat_of_reaction_kj_per_mol": -18, "delta_g_kj_per_mol": -11}
{"reaction": "CCCC(CN)CC(O)O -> CCCC(CN)CC=O + O", "type": "reverse of the hydration of the carbonyl group", "heat_of_reaction_kj_per_mol": 37, "delta_g_kj_per_mol": -21}
{"reaction": "CCCC(CN)CC=NC + O -> CCCC(CN)CC=O + CN", "type": "reverse of the imine formation with methylamine", "heat_of_reaction_kj_per_mol": 20, "delta_g_kj_per_mol": 11}
{"reaction": "CCCC(CN)CC(O)OC -> CCCC(CN)CC=O + CO", "type": "reverse of the addition of methanol to the carbonyl group", "heat_of_reaction_kj_per_mol": 54, "delta_g_kj_per_mol": -5}